Computed positions (nm), relaxed positions (nm), forces (kJ/mol/nm, ±9) and work on the way back, half of force times distance (kJ/mol), a distorted molecule. Atoms in the order of the SMILES, hydrogens last

CO[C@H](Cl)CCc1ccc(N)cc1:

27
positions, relaxed positions, forces, work
C 0.2355 -0.0418 -0.2183 0.2368 -0.0429 -0.2348 3673 -13944 -9198 85.9
O 0.1524 -0.1475 -0.1756 0.1483 -0.1409 -0.1831 -535 1299 -87 5.7
C 0.1535 -0.1582 -0.0401 0.1565 -0.1561 -0.0468 1561 1423 453 2.3
Cl 0.3194 -0.2322 -0.0016 0.3126 -0.2383 0.0005 -301 -72 615 1.9
C 0.0415 -0.2426 0.0019 0.0409 -0.2399 0.0017 -738 2250 4041 2.9
C -0.0920 -0.1600 -0.0341 -0.0941 -0.1753 -0.0318 -2770 -4958 2104 43.3
C -0.1170 -0.0268 0.0203 -0.1066 -0.0355 0.0224 1586 1339 834 3.3
C -0.1238 -0.0035 0.1605 -0.1252 -0.0126 0.1588 -636 -4074 -89 19.1
C -0.1304 0.1146 0.2218 -0.1313 0.1162 0.2104 1076 3031 -6437 38.6
C -0.1138 0.2254 0.1204 -0.1185 0.2269 0.1263 -1533 -2253 4962 16.6
N -0.1137 0.3481 0.1849 -0.1184 0.3565 0.1786 -2717 4805 -1528 31.4
C -0.1016 0.1967 -0.0145 -0.0996 0.2050 -0.0102 247 15881 3367 73.4
C -0.0980 0.0873 -0.0618 -0.0938 0.0756 -0.0606 652 -14500 -5204 83.1
H 0.2175 0.0421 -0.2000 0.2205 0.0531 -0.1852 -2670 12147 4014 92.5
H 0.3425 -0.0813 -0.2241 0.3404 -0.0738 -0.2213 -1213 1150 828 6.7
H 0.2131 -0.0438 -0.3452 0.2146 -0.0337 -0.3407 495 173 3143 8.3
H 0.1551 -0.0539 0.0108 0.1620 -0.0594 0.0036 -46 -1723 -623 6.8
H 0.0481 -0.3393 -0.0333 0.0482 -0.3385 -0.0440 -209 -1745 -1447 7.0
H 0.0606 -0.2633 0.1202 0.0513 -0.2521 0.1096 -927 897 -2393 22.0
H -0.1828 -0.2278 0.0225 -0.1731 -0.2384 0.0093 2226 1300 -1336 12.7
H -0.1219 -0.1789 -0.1380 -0.1068 -0.1738 -0.1399 560 610 91 5.7
H -0.1303 -0.0897 0.2318 -0.1356 -0.0968 0.2261 46 283 -1035 1.8
H -0.1422 0.1231 0.3214 -0.1457 0.1313 0.3166 -221 759 2905 -3.5
H -0.1537 0.4253 0.1159 -0.1471 0.4272 0.1129 1621 -1718 1309 1.8
H -0.1865 0.3685 0.2616 -0.1684 0.3657 0.2654 1589 -1510 -1176 14.3
H -0.0879 0.2906 -0.0849 -0.0892 0.2897 -0.0769 -225 -1611 1466 6.7
H -0.0671 0.0578 -0.1641 -0.0789 0.0607 -0.1669 -593 761 422 4.0

Sum of the work: 594.3 kJ/mol. Energy above the relaxed shape: 586.1 kJ/mol